## Calculated conformers (gas phase, atoms numbered as in the SMILES, hydrogens last, ±0.4 kJ/mol)

### CO[C@H](NC(C)=O)Oc1nc(O)c(F)nc1C(F)(F)SC

conformer,shape,relative energy (kJ/mol)
1,C1-O2-C3-N4 -174°; O2-C3-N4-C5 172°; C3-N4-C5-C6 174°; O2-C3-O8-C9 -135°; C3-O8-C9-N10 37°,0.0
2,C1-O2-C3-N4 55°; O2-C3-N4-C5 118°; C3-N4-C5-C6 173°; O2-C3-O8-C9 -173°; C3-O8-C9-N10 40°,1.5
3,C1-O2-C3-N4 -174°; O2-C3-N4-C5 174°; C3-N4-C5-C6 168°; O2-C3-O8-C9 -137°; C3-O8-C9-N10 42°,2.1
4,C1-O2-C3-N4 -175°; O2-C3-N4-C5 138°; C3-N4-C5-C6 178°; O2-C3-O8-C9 -169°; C3-O8-C9-N10 49°,6.0
5,C1-O2-C3-N4 -170°; O2-C3-N4-C5 119°; C3-N4-C5-C6 -176°; O2-C3-O8-C9 56°; C3-O8-C9-N10 21°; hydrogen bond N4-H···N10 2.29 Å,7.4

### CO[C@H](NC(C)=O)[Si@](CC#N)(CC(C)(C)C)c1nnsc1CN

conformer,shape,relative energy (kJ/mol)
1,C1-O2-C3-N4 -72°; O2-C3-N4-C5 108°; C3-N4-C5-C6 -175°; O2-C3-Si8-C9 54°; C3-Si8-C9-C10 51°; hydrogen bond N4-H···N11 2.23 Å; hydrogen bond N23-H···O7 2.16 Å,0.0
2,C1-O2-C3-N4 -75°; O2-C3-N4-C5 141°; C3-N4-C5-C6 172°; O2-C3-Si8-C9 45°; C3-Si8-C9-C10 -84°; hydrogen bond N23-H···O7 1.98 Å,7.7
3,C1-O2-C3-N4 -70°; O2-C3-N4-C5 132°; C3-N4-C5-C6 -15°; O2-C3-Si8-C9 -45°; C3-Si8-C9-C10 -60°; hydrogen bond N4-H···N23 1.99 Å,17.2
4,C1-O2-C3-N4 -55°; O2-C3-N4-C5 -50°; C3-N4-C5-C6 -169°; O2-C3-Si8-C9 67°; C3-Si8-C9-C10 94°,22.3
5,C1-O2-C3-N4 -58°; O2-C3-N4-C5 -56°; C3-N4-C5-C6 -172°; O2-C3-Si8-C9 79°; C3-Si8-C9-C10 78°,28.5

### CO[C@H](N[C@H](C)[C@H]1CC[C@H](S(C)(=O)=O)C1)[C@@H]1CCc2onnc2C1

conformer,shape,relative energy (kJ/mol)
1,C1-O2-C3-N4 60°; O2-C3-N4-C5 62°; C3-N4-C5-C6 -131°; N4-C5-C7-C8 -174°; C9-C10-S11-C12 171°,0.0
2,C1-O2-C3-N4 -66°; O2-C3-N4-C5 156°; C3-N4-C5-C6 -88°; N4-C5-C7-C8 177°; C9-C10-S11-C12 62°,9.3
3,C1-O2-C3-N4 -86°; O2-C3-N4-C5 -54°; C3-N4-C5-C6 -106°; N4-C5-C7-C8 177°; C9-C10-S11-C12 172°,14.3
4,C1-O2-C3-N4 -119°; O2-C3-N4-C5 60°; C3-N4-C5-C6 -162°; N4-C5-C7-C8 59°; C9-C10-S11-C12 180°,15.1
5,C1-O2-C3-N4 -71°; O2-C3-N4-C5 -36°; C3-N4-C5-C6 -60°; N4-C5-C7-C8 -56°; C9-C10-S11-C12 61°,16.1

### CO[C@H](N[C@H](C)[C@@H]1CC[C@H](S(C)(=O)=O)C1)[C@H]1CCc2onnc2C1

conformer,shape,relative energy (kJ/mol)
1,C1-O2-C3-N4 -157°; O2-C3-N4-C5 60°; C3-N4-C5-C6 -105°; N4-C5-C7-C8 52°; C9-C10-S11-C12 60°,0.0
2,C1-O2-C3-N4 -67°; O2-C3-N4-C5 -95°; C3-N4-C5-C6 -140°; N4-C5-C7-C8 56°; C9-C10-S11-C12 -171°,6.5
3,C1-O2-C3-N4 -68°; O2-C3-N4-C5 161°; C3-N4-C5-C6 -84°; N4-C5-C7-C8 -61°; C9-C10-S11-C12 174°,6.6
4,C1-O2-C3-N4 -69°; O2-C3-N4-C5 -38°; C3-N4-C5-C6 -69°; N4-C5-C7-C8 -170°; C9-C10-S11-C12 69°,11.0
5,C1-O2-C3-N4 -69°; O2-C3-N4-C5 177°; C3-N4-C5-C6 -61°; N4-C5-C7-C8 -59°; C9-C10-S11-C12 179°,12.6

### CO[C@H](N[C@H](C)[C@@H]1CC[C@@H](S(C)(=O)=O)C1)[C@H]1CCc2onnc2C1

conformer,shape,relative energy (kJ/mol)
1,C1-O2-C3-N4 -70°; O2-C3-N4-C5 -178°; C3-N4-C5-C6 -64°; N4-C5-C7-C8 -59°; C9-C10-S11-C12 -68°,0.0
2,C1-O2-C3-N4 -70°; O2-C3-N4-C5 -180°; C3-N4-C5-C6 -56°; N4-C5-C7-C8 60°; C9-C10-S11-C12 -75°,1.5
3,C1-O2-C3-N4 -109°; O2-C3-N4-C5 65°; C3-N4-C5-C6 -89°; N4-C5-C7-C8 -58°; C9-C10-S11-C12 -67°,2.3
4,C1-O2-C3-N4 65°; O2-C3-N4-C5 55°; C3-N4-C5-C6 -172°; N4-C5-C7-C8 175°; C9-C10-S11-C12 -172°,2.4
5,C1-O2-C3-N4 -113°; O2-C3-N4-C5 65°; C3-N4-C5-C6 -88°; N4-C5-C7-C8 -170°; C9-C10-S11-C12 -63°,6.5

### CO[C@H](N[C@]1(F)C[C@@H]1C)/C(=N/O)N(C)C

conformer,shape,relative energy (kJ/mol)
1,C1-O2-C3-N4 63°; O2-C3-N4-C5 94°; C3-N4-C5-F6 69°; O2-C3-C10-N11 129°; C10-N11-O12-H27 -173°; hydrogen bond N4-H···N11 2.07 Å,0.0
2,C1-O2-C3-N4 -66°; O2-C3-N4-C5 136°; C3-N4-C5-F6 63°; O2-C3-C10-N11 112°; C10-N11-O12-H27 -175°,1.2
3,C1-O2-C3-N4 -159°; O2-C3-N4-C5 89°; C3-N4-C5-F6 69°; O2-C3-C10-N11 -102°; C10-N11-O12-H27 180°,5.8
4,C1-O2-C3-N4 -67°; O2-C3-N4-C5 156°; C3-N4-C5-F6 67°; O2-C3-C10-N11 -113°; C10-N11-O12-H27 179°,6.4